Conformers of SN1CCO[C@H](Cl)C1 (computed, isolated molecules, atoms numbered as in the SMILES, hydrogens last, ±0.1 kcal/mol)

conformer: shape | ΔE (kcal/mol)
1: H9-S1-N2-C3 -64°; S1 on N2 equatorial; Cl7 on C6 axial | 0.00
2: H9-S1-N2-C3 65°; S1 on N2 equatorial; Cl7 on C6 equatorial | 1.62
3: H9-S1-N2-C3 72°; S1 on N2 axial; Cl7 on C6 axial | 1.84
4: H9-S1-N2-C3 118°; S1 on N2 equatorial; Cl7 on C6 axial | 2.28
5: H9-S1-N2-C3 -66°; S1 on N2 axial; Cl7 on C6 equatorial | 3.95

16
SN1CCO[C@H](Cl)C1 conformer 1, 0.00 kcal/mol
S -0.035 -2.518 0.969
N -0.127 -0.869 0.615
C 1.165 -0.205 0.485
C 0.934 1.287 0.382
O 0.090 1.600 -0.725
C -1.124 0.943 -0.683
Cl -2.182 1.592 0.638
C -0.975 -0.560 -0.525
H 0.565 -2.973 -0.158
H 1.699 -0.563 -0.408
H 1.766 -0.432 1.363
H 1.867 1.814 0.197
H 0.479 1.661 1.300
H -1.646 1.183 -1.603
H -1.948 -1.023 -0.388
H -0.528 -0.937 -1.458

16
SN1CCO[C@H](Cl)C1 conformer 2, 1.62 kcal/mol
S -0.420 0.973 -2.498
N -0.364 0.142 -1.026
C -0.967 0.860 0.094
C -1.017 -0.065 1.292
O 0.286 -0.530 1.631
C 0.841 -1.226 0.551
Cl 2.444 -1.782 1.050
C 0.968 -0.339 -0.673
H 0.367 2.035 -2.204
H -1.972 1.166 -0.189
H -0.382 1.756 0.344
H -1.669 -0.917 1.075
H -1.386 0.457 2.170
H 0.248 -2.115 0.323
H 1.376 -0.904 -1.507
H 1.649 0.489 -0.432

16
SN1CCO[C@H](Cl)C1 conformer 3, 1.84 kcal/mol
S -1.035 -0.635 2.134
N -1.104 -0.365 0.471
C -0.406 -1.312 -0.396
C 1.031 -0.893 -0.616
O 1.080 0.424 -1.173
C 0.453 1.379 -0.400
Cl 1.429 1.737 1.100
C -0.973 0.995 -0.024
H 0.243 -0.325 2.436
H -0.925 -1.329 -1.358
H -0.459 -2.302 0.051
H 1.530 -1.532 -1.339
H 1.592 -0.908 0.322
H 0.475 2.307 -0.963
H -1.554 1.068 -0.950
H -1.377 1.692 0.704

16
SN1CCO[C@H](Cl)C1 conformer 4, 2.28 kcal/mol
S -0.110 2.390 1.219
N -0.260 0.866 0.459
C 0.125 0.888 -0.951
C -0.193 -0.464 -1.551
O 0.494 -1.505 -0.858
C 0.220 -1.527 0.495
Cl -1.480 -2.075 0.815
C 0.460 -0.185 1.166
H -1.401 2.546 1.541
H 1.194 1.107 -1.075
H -0.449 1.662 -1.457
H 0.148 -0.524 -2.581
H -1.267 -0.651 -1.508
H 0.848 -2.295 0.933
H 1.546 -0.013 1.152
H 0.123 -0.220 2.198